# Calculated isomers (gas phase, 298.15 K, ±0.3 kcal/mol)

## C7H12OS

| isomer | relative enthalpy (kcal/mol) |
| --- | --- |
| C=CC[C@H](C=C)[S@](C)=O | 0.0 |
| C=CC[C@H](C=C)[S@@](C)=O | 0.0 |

## C10H9BF3NO3

| isomer | relative enthalpy (kcal/mol) |
| --- | --- |
| O=C(Cc1ccc(C(F)(F)F)cc1)/N=C/B(O)O | 0.5 |
| O=C(Cc1ccc(C(F)(F)F)cc1)/N=C\B(O)O | 0.0 |

## C14H21F5N2O3

| isomer | relative enthalpy (kcal/mol) |
| --- | --- |
| CCN1[C@H]([C@H](O)[C@]2(C(F)F)C[C@H](C(F)(F)F)COCN2)C[C@H]2O[C@H]21 | 2.7 |
| CCN1[C@H]([C@H](O)[C@@]2(C(F)F)C[C@H](C(F)(F)F)COCN2)C[C@H]2O[C@H]21 | 0.0 |